# Computed enthalpies of homolysis (isolated molecules, 298.15 K, machine-learned potential, ±0.6 kcal/mol)

## COP(=O)(OC)c1ccc(C(C)C)cc1

bond  radicals formed                       enthalpy of homolysis (kcal/mol)
C-C   C[CH]c1ccc(P(=O)(OC)OC)cc1 + [CH3]    76.2
C-H   COP(=O)(OC)c1ccc([C](C)C)cc1 + [H]    86.4
C-O   [CH3] + COP([O])(=O)c1ccc(C(C)C)cc1   90.3
C-H   [CH2]OP(=O)(OC)c1ccc(C(C)C)cc1 + [H]  99.2
C-C   COP(=O)(OC)c1cc[c]cc1 + C[CH]C        101.1
C-H   [CH2]C(C)c1ccc(P(=O)(OC)OC)cc1 + [H]  101.7
C-P   CO[P](=O)OC + CC(C)c1cc[c]cc1         104.2
O-P   C[O] + CO[P](=O)c1ccc(C(C)C)cc1       109.3
C-H   COP(=O)(OC)c1c[c]c(C(C)C)cc1 + [H]    112.2
C-H   COP(=O)(OC)c1[c]cc(C(C)C)cc1 + [H]    113.0

## COP(=O)(OC)c1ccc(C(F)(F)F)cc1

bond  radicals formed                          enthalpy of homolysis (kcal/mol)
C-O   [CH3] + COP([O])(=O)c1ccc(C(F)(F)F)cc1   91.2
C-H   [CH2]OP(=O)(OC)c1ccc(C(F)(F)F)cc1 + [H]  99.5
C-P   CO[P](=O)OC + FC(F)(F)c1cc[c]cc1         103.1
O-P   C[O] + CO[P](=O)c1ccc(C(F)(F)F)cc1       109.6
C-C   COP(=O)(OC)c1cc[c]cc1 + F[C](F)F         109.7
C-H   COP(=O)(OC)c1[c]cc(C(F)(F)F)cc1 + [H]    113.8
C-H   COP(=O)(OC)c1c[c]c(C(F)(F)F)cc1 + [H]    114.3
C-F   COP(=O)(OC)c1ccc([C](F)F)cc1 + [F]       118.1